## Bonds broken and formed (calculated, gas phase, 298.15 K, bond dissociation enthalpies in kcal/mol, machine-learned potential, ±0.5 kcal/mol)

CC#CCCC(=O)O + [H][H] (hydrogen) -> CCC(=O)O (propionic acid) + C#CC (propyne); broken C-C in CC#CCCC(=O)O 124.2, H-H in [H][H] (hydrogen) 104.1; formed C-H in CCC(=O)O (propionic acid) 101.9, C-H in C#CC (propyne) 133.4; ΔH 228.3 - 235.3 = -7.0 kcal/mol